# Computed conformers (gas phase, atoms numbered as in the SMILES, hydrogens last, machine-learned potential, ±0.4 kJ/mol)

## COC(=O)c1cc(C)cc(OCc2[nH]nnc2F)c1

| conformer | shape | relative energy (kJ/mol) |
| --- | --- | --- |
| 1 | C1-O2-C3-O4 0°; O2-C3-C5-C6 -178°; C9-C10-O11-C12 176°; C10-O11-C12-C13 -71°; O11-C12-C13-N14 -44° | 0.0 |
| 2 | C1-O2-C3-O4 1°; O2-C3-C5-C6 176°; C9-C10-O11-C12 178°; C10-O11-C12-C13 73°; O11-C12-C13-N14 45° | 0.0 |
| 3 | C1-O2-C3-O4 0°; O2-C3-C5-C6 0°; C9-C10-O11-C12 180°; C10-O11-C12-C13 180°; O11-C12-C13-N14 12° | 1.0 |
| 4 | C1-O2-C3-O4 0°; O2-C3-C5-C6 -3°; C9-C10-O11-C12 175°; C10-O11-C12-C13 -72°; O11-C12-C13-N14 -37° | 1.4 |
| 5 | C1-O2-C3-O4 0°; O2-C3-C5-C6 -180°; C9-C10-O11-C12 -1°; C10-O11-C12-C13 -180°; O11-C12-C13-N14 1° | 3.6 |

## COC(=O)[C@]1(SC)CC[C@H]2[C@H](CCNC[C@@H]2OC(F)(F)F)C1

| conformer | shape | relative energy (kJ/mol) |
| --- | --- | --- |
| 1 | C1-O2-C3-O4 -3°; O2-C3-C5-S6 -90°; C3-C5-S6-C7 -71°; C15-C16-O17-C18 101°; C16-O17-C18-F19 -178°; C3 on C5 equatorial; S6 on C5 axial; C16 on C10 axial; C12 on C11 equatorial | 0.0 |
| 2 | C1-O2-C3-O4 3°; O2-C3-C5-S6 92°; C3-C5-S6-C7 68°; C15-C16-O17-C18 104°; C16-O17-C18-F19 -58°; C3 on C5 axial; S6 on C5 equatorial; C16 on C10 equatorial; C12 on C11 axial | 5.0 |
| 3 | C1-O2-C3-O4 -3°; O2-C3-C5-S6 -88°; C3-C5-S6-C7 -66°; C15-C16-O17-C18 98°; C16-O17-C18-F19 64° | 5.6 |
| 4 | C1-O2-C3-O4 1°; O2-C3-C5-S6 82°; C3-C5-S6-C7 53°; C15-C16-O17-C18 104°; C16-O17-C18-F19 -178° | 7.8 |
| 5 | C1-O2-C3-O4 -1°; O2-C3-C5-S6 -88°; C3-C5-S6-C7 57°; C15-C16-O17-C18 104°; C16-O17-C18-F19 -178° | 9.6 |

## COC(=O)[C@]1(SC)CC[C@@H]2[C@H](CCNC[C@H]2OC(F)(F)F)C1

| conformer | shape | relative energy (kJ/mol) |
| --- | --- | --- |
| 1 | C1-O2-C3-O4 -3°; O2-C3-C5-S6 -89°; C3-C5-S6-C7 -71°; C15-C16-O17-C18 -108°; C16-O17-C18-F19 -61°; C3 on C5 equatorial; S6 on C5 axial; C16 on C10 equatorial; C12 on C11 equatorial | 0.0 |
| 2 | C1-O2-C3-O4 -3°; O2-C3-C5-S6 -88°; C3-C5-S6-C7 -71°; C15-C16-O17-C18 -101°; C16-O17-C18-F19 -63°; C3 on C5 equatorial; S6 on C5 axial; C16 on C10 equatorial; C12 on C11 equatorial | 1.6 |
| 3 | C1-O2-C3-O4 3°; O2-C3-C5-S6 90°; C3-C5-S6-C7 70°; C15-C16-O17-C18 -100°; C16-O17-C18-F19 -63°; C3 on C5 equatorial; S6 on C5 axial; C16 on C10 equatorial; C12 on C11 equatorial | 2.5 |
| 4 | C1-O2-C3-O4 -3°; O2-C3-C5-S6 -88°; C3-C5-S6-C7 -70°; C15-C16-O17-C18 -98°; C16-O17-C18-F19 57° | 4.4 |
| 5 | C1-O2-C3-O4 0°; O2-C3-C5-S6 178°; C3-C5-S6-C7 -65°; C15-C16-O17-C18 -101°; C16-O17-C18-F19 -63°; C3 on C5 equatorial; S6 on C5 axial; C16 on C10 equatorial; C12 on C11 equatorial | 13.5 |